## Heats of reaction (computed, isolated molecules, 298.15 K, from a machine-learned potential, ±3 kJ/mol)

reaction	heat of reaction (kJ/mol)	ΔG (kJ/mol)	log10 K
CC(=O)OC1CCCCC1N(C)C + ClCl ⇌ CN(C)C1CCCCC1OC(=O)CCl + Cl	-99	-95	16.7
CC(=O)OC1CCCCC1N(C)C + ClCl ⇌ CC(=O)OC1CC(Cl)CCC1N(C)C + Cl	-131	-129	22.6